# Geometry (calculated, gas phase, Å, at the energy minimum)

15
C5H8O2
C -1.469 0.382 -0.702
O 0.366 -0.534 2.198
H 0.188 3.036 -1.479
H 0.615 1.872 -0.194
C 0.146 1.997 -1.171
H 1.911 -1.515 1.343
H -0.486 -0.236 1.866
C 0.821 -1.555 1.344
H 0.711 -2.144 -0.786
H -2.528 0.176 -0.639
C -0.563 -0.533 -0.433
H 0.534 -2.540 1.728
H 0.665 1.370 -1.897
O -1.230 1.655 -1.110
C 0.318 -1.430 -0.069
SMILES: COC=C=CCO

15
C5H5F3O2
H -1.015 1.516 -1.825
H -0.694 1.332 2.130
C 2.160 0.479 0.759
C -0.464 0.853 0.103
C -0.953 0.724 -1.097
O -1.476 -0.438 -1.669
F -0.256 -1.961 -0.587
F -2.205 -1.468 0.172
C -1.482 -1.574 -0.939
F -2.013 -2.520 -1.693
H 3.123 0.397 1.250
H 2.205 1.221 -0.038
C -0.030 1.036 1.330
O 1.237 0.885 1.763
H 1.864 -0.482 0.339
SMILES: COC=C=COC(F)(F)F

23
C10H9NO3
C -0.818 2.072 1.790
H 1.144 -0.646 -3.808
C 0.011 -0.431 0.875
H -1.043 -3.142 -2.353
H -1.125 3.033 2.170
H 1.936 -1.102 -2.284
H -1.646 0.733 -1.915
O 0.885 0.864 4.655
C -0.096 1.212 2.600
C -0.717 0.411 0.028
O -0.157 2.735 4.328
H 0.326 -1.400 0.513
C -0.395 -2.281 -2.435
O 0.735 -2.561 -3.133
N 0.235 1.636 3.964
C -0.716 -1.123 -1.907
C -1.125 1.661 0.500
C 1.623 -1.463 -3.266
C 0.326 -0.038 2.164
C -1.064 0.015 -1.346
H 2.480 -1.828 -3.820
H 0.886 -0.673 2.831
H -1.688 2.317 -0.150
SMILES: COC=C=Cc1ccc([N+](=O)[O-])cc1

21
C10H10O
H -2.240 1.533 -1.285
H 2.653 0.580 0.837
H 2.375 2.140 1.638
H -0.174 -2.926 -1.763
O 2.257 0.478 2.868
C -0.626 -1.950 -1.661
C 0.145 0.619 1.769
C -0.929 0.088 -0.397
H -1.164 1.896 0.792
C 2.819 1.150 1.754
C -0.350 -1.177 -0.544
C 0.918 0.258 2.766
H 3.881 1.237 1.953
H 0.313 -1.546 0.228
C -1.787 0.556 -1.393
H 0.532 -0.263 3.630
C -1.483 -1.473 -2.652
C -0.656 0.936 0.775
H -2.729 0.158 -3.278
C -2.062 -0.218 -2.515
H -1.695 -2.078 -3.522
SMILES: COC=C=Cc1ccccc1